**Electron affinities of radicals, computed (isolated molecules, 298.15 K, ±2 kJ/mol)**

radical: anion | electron affinity (kJ/mol)
COC(=O)C1CCN([O])CC1: COC(=O)C1CCN([O-])CC1 | 71
COC(=O)C1CC[N]CC1: COC(=O)C1CC[N-]CC1 | 96
COC(=O)[C]1CCNCC1: COC(=O)[C-]1CCNCC1 | 145
COC(=O)[C]1CCN(C)CC1: COC(=O)[C-]1CCN(C)CC1 | 146
COC(=O)[C]1CCN(N(C)C)CC1: COC(=O)[C-]1CCN(N(C)C)CC1 | 149
COC(=O)[C]1CCN(O)CC1: COC(=O)[C-]1CCN(O)CC1 | 156
COC(=O)[C]1CCN(CO)CC1: COC(=O)[C-]1CCN(CO)CC1 | 157
COC(=O)[C]1CCN(SC)CC1: COC(=O)[C-]1CCN(SC)CC1 | 161
COC(=O)[C]1CCN(Cl)CC1: COC(=O)[C-]1CCN(Cl)CC1 | 173
COC(=O)[C]1CCN(F)CC1: COC(=O)[C-]1CCN(F)CC1 | 175
COC(=O)N1CC[C](C(=O)O)CC1: COC(=O)N1CC[C-](C(=O)O)CC1 | 179
COC(=O)[C]1CCN(S(C)(=O)=O)CC1: COC(=O)[C-]1CCN(S(C)(=O)=O)CC1 | 187
COC(=O)[C]1CCN([N+](=O)[O-])CC1: COC(=O)[C-]1CCN([N+](=O)[O-])CC1 | 192
COC(=O)C1CCN(C[O])CC1: COC(=O)C1CCN(C[O-])CC1 | 213
[CH2]S(=O)(=O)N1CCC(C(=O)OC)CC1: [CH2-]S(=O)(=O)N1CCC(C(=O)OC)CC1 | 224
COC(=O)N1CCC(C([O])=O)CC1: COC(=O)N1CCC(C(=O)[O-])CC1 | 359